Calculated enthalpies of isomers (isolated molecules, 298.15 K):

**C5H11FO (±1.4 kJ/mol)**

isomer: ΔH relative to the lowest isomer listed (kJ/mol)
CCC[C@H](F)OC: 12
CCC[C@H](F)CO: 2
CC[C@H](F)CCO: 0

**C12H13ClN4S2 (±1.2 kJ/mol)**

N#Cc1nnc(Cl)c(CS[C@H]2CSC[C@@H]3CC[C@H]32)n1: 17
N#Cc1nnc(Cl)c(CS[C@H]2CSC[C@H]3CC[C@@H]32)n1: 15
N#Cc1nnc(Cl)c(CS[C@H]2CSC[C@@H]3CC[C@@H]32)n1: 5
N#Cc1nnc(Cl)c(CS[C@H]2CSC[C@H]3CC[C@H]32)n1: 0

**C4H9NO (±0.7 kJ/mol)**

C/C(O)=C\CN: 24
C/C(O)=C/CN: 0

**C18H23NS2 (±1.3 kJ/mol)**

C(=N/c1ccccc1)/[C@H]1SCC[C@]23CCCS[C@@H]2CC[C@@H]13: 73
C(=N/c1ccccc1)/[C@H]1SCC[C@]23CCCS[C@H]2CC[C@@H]13: 7
C(=N/c1ccccc1)/[C@H]1SCC[C@]23CCCS[C@@H]2CC[C@H]13: 0

**C15H22N2O2S (±1.3 kJ/mol)**

c1nc(C[C@]23CCC[C@H]2S[C@@H]2CCCOC[C@@H]2C3)no1: 6
c1nc(C[C@]23CCC[C@@H]2S[C@H]2CCCOC[C@H]2C3)no1: 6
c1nc(C[C@]23CCC[C@H]2S[C@H]2CCCOC[C@H]2C3)no1: 3
c1nc(C[C@]23CCC[C@H]2S[C@@H]2CCCOC[C@H]2C3)no1: 0

**C5H6O2S (±1.5 kJ/mol)**

C[S@](=O)C#CCC=O: 266
CC(=O)OCC#CS: 118
CSC#CCC(=O)O: 87
C=C(S)/C=C/C(=O)O: 0

**C7H12F2O (±0.8 kJ/mol)**

CO[C@H]1CCC[C@H]1C(F)F: 0
CO[C@H]1CCC[C@@H]1C(F)F: 0

**C15H24FNO3 (±1.3 kJ/mol)**

COC(=O)[C@H]1CC[C@H](N)[C@@H]2C[C@@](F)(OC3CCCC3)[C@H]21: 30
COC(=O)[C@H]1CC[C@H](N)[C@@H]2C[C@](F)(OC3CCCC3)[C@H]21: 29
COC(=O)[C@H]1CC[C@H](N)[C@H]2C[C@@](F)(OC3CCCC3)[C@@H]21: 26
COC(=O)[C@H]1CC[C@H](N)[C@H]2C[C@@](F)(OC3CCCC3)[C@H]21: 0